Calculated positions (Å), relaxed molecules. Atoms in no particular order

atom	x (Å)	y (Å)	z (Å)
H1	2.113	-3.203	-0.053
H2	-2.619	3.371	-0.643
C3	0.237	0.297	-0.399
H4	2.238	-0.956	2.750
O5	0.834	0.133	-1.436
C6	-2.513	2.792	-1.557
H7	-2.654	3.434	-2.425
H8	1.015	-2.220	-1.021
C9	1.253	-2.539	-0.010
H10	0.400	-3.102	0.400
H11	0.675	0.291	1.655
C12	-0.863	1.369	-0.328
N13	1.583	-1.385	0.812
F14	-3.522	1.840	-1.571
C15	1.955	-1.818	2.148
O16	-1.389	1.622	0.731
C17	-1.182	2.091	-1.615
H18	-1.142	1.391	-2.448
H19	1.139	-2.349	2.662
H20	-0.473	-0.930	1.172
H21	2.809	-2.487	2.081
C22	0.483	-0.457	0.884
H23	-0.381	2.814	-1.790

Bonds of each atom but hydrogen, with their lengths:
C3: O5 1.208, C12 1.538, C22 1.508
O5: C3 1.208
C6: H2 1.087, H7 1.089, F14 1.387, C17 1.505
C9: H1 1.087, H8 1.087, H10 1.101, N13 1.455
C12: C3 1.538, O16 1.209, C17 1.510
N13: C9 1.455, C15 1.453, C22 1.441
F14: C6 1.387
C15: H4 1.089, N13 1.453, H19 1.101, H21 1.087
O16: C12 1.209
C17: C6 1.505, C12 1.510, H18 1.089, H23 1.093
C22: C3 1.508, H11 1.091, N13 1.441, H20 1.105

Double bonds: C3=O5, C12=O16

SMILES: CN(C)CC(=O)C(=O)CCF

Atoms in the order of the SMILES: C15, N13, C9, C22, C3, O5, C12, O16, C17, C6, F14


atom	x (Å)	y (Å)	z (Å)
C1	0.553	-0.270	-1.388
H2	0.356	-1.132	-2.025
O3	-1.240	2.121	-3.194
H4	0.325	-2.850	2.501
H5	2.784	0.551	-0.100
H6	-3.376	0.273	-1.958
N7	2.921	-2.303	4.756
H8	-1.160	1.094	1.088
C9	0.854	-2.102	1.930
O10	-1.256	-0.055	-3.658
C11	0.378	-1.692	0.694
O12	-0.629	1.821	-0.786
C13	-1.105	0.834	-2.870
C14	-0.743	0.545	-1.387
C15	-0.553	1.878	0.639
C16	2.030	-1.549	2.441
H17	0.475	1.777	0.977
H18	-1.073	2.627	-2.383
H19	-3.690	-0.357	-0.328
H20	3.646	-0.178	2.097
H21	1.315	0.336	-1.881
C22	2.240	-0.190	0.470
C23	2.729	-0.593	1.704
H24	-0.938	2.853	0.924
H25	-3.111	1.311	-0.532
C26	2.523	-1.969	3.721
O27	-1.732	-0.228	-0.790
C28	-3.051	0.293	-0.917
H29	-0.531	-2.119	0.299
C30	1.057	-0.721	-0.045

Bonds of each atom but hydrogen, with their lengths:
C1: H2 1.090, C14 1.531, H21 1.091, C30 1.504
O3: C13 1.334, H18 0.970
N7: C26 1.158
C9: H4 1.080, C11 1.386, C16 1.396
O10: C13 1.198
C11: C9 1.386, H29 1.079, C30 1.396
O12: C14 1.415, C15 1.428
C13: O3 1.334, O10 1.198, C14 1.554
C14: C1 1.531, O12 1.415, C13 1.554, O27 1.390
C15: H8 1.088, O12 1.428, H17 1.087, H24 1.086
C16: C9 1.396, C23 1.395, C26 1.435
C22: H5 1.082, C23 1.387, C30 1.395
C23: C16 1.395, H20 1.081, C22 1.387
C26: N7 1.158, C16 1.435
O27: C14 1.390, C28 1.424
C28: H6 1.091, H19 1.085, H25 1.090, O27 1.424
C30: C1 1.504, C11 1.396, C22 1.395

Double bond: O10=C13
Triple bond: N7#C26
Aromatic bonds: C9:C11, C9:C16, C11:C30, C16:C23, C22:C23, C22:C30

SMILES: COC(Cc1ccc(C#N)cc1)(OC)C(=O)O

Atoms in the order of the SMILES: C15, O12, C14, C1, C30, C22, C23, C16, C26, N7, C9, C11, O27, C28, C13, O10, O3


atom	x (Å)	y (Å)	z (Å)
C1	0.950	-1.093	-0.151
H2	-0.800	0.526	-2.347
N3	0.469	-0.740	-1.346
H4	1.669	-1.902	-0.149
C5	-0.858	0.929	-0.236
C6	0.577	-0.485	1.042
H7	1.003	-0.817	1.977
H8	-0.662	1.048	1.904
C9	-0.421	0.256	-1.371
C10	-0.348	0.550	0.998
H11	-1.580	1.727	-0.323

Bonds of each atom but hydrogen, with their lengths:
C1: N3 1.336, H4 1.082, C6 1.390
N3: C1 1.336, C9 1.336
C5: C9 1.390, C10 1.388, H11 1.080
C6: C1 1.390, H7 1.080, C10 1.389
C9: H2 1.081, N3 1.336, C5 1.390
C10: C5 1.388, C6 1.389, H8 1.080

Aromatic bonds: C1:N3, C1:C6, N3:C9, C5:C9, C5:C10, C6:C10

SMILES: c1ccncc1

Atoms in the order of the SMILES: C10, C6, C1, N3, C9, C5


atom	x (Å)	y (Å)	z (Å)
H1	2.261	2.000	-1.444
O2	0.202	1.614	-1.827
C3	0.729	0.428	0.263
H4	1.902	1.074	-2.989
C5	-0.672	0.282	0.822
O6	-1.113	-1.038	0.463
F7	-2.522	-1.269	2.169
H8	-0.676	0.378	1.908
C9	1.639	-0.634	0.842
H10	-1.335	1.026	0.383
H11	1.104	1.395	0.616
H12	1.534	-0.802	1.930
H13	0.423	-0.494	-1.712
C14	1.599	1.335	-1.984
F15	-2.618	-2.582	0.462
C16	-2.361	-1.346	0.842
F17	-3.274	-0.535	0.300
C18	0.739	0.427	-1.238
O19	2.439	-1.257	0.193

Bonds of each atom but hydrogen, with their lengths:
O2: C14 1.433, C18 1.430
C3: C5 1.515, C9 1.514, H11 1.096, C18 1.501
C5: C3 1.515, O6 1.437, H8 1.090, H10 1.089
O6: C5 1.437, C16 1.340
F7: C16 1.339
C9: C3 1.514, H12 1.106, O19 1.204
C14: H1 1.083, O2 1.433, H4 1.082, C18 1.456
F15: C16 1.318
C16: O6 1.340, F7 1.339, F15 1.318, F17 1.336
F17: C16 1.336
C18: O2 1.430, C3 1.501, H13 1.083, C14 1.456
O19: C9 1.204

Double bond: C9=O19

SMILES: O=C[C@H](COC(F)(F)F)[C@@H]1CO1

Atoms in the order of the SMILES: O19, C9, C3, C5, O6, C16, F17, F15, F7, C18, C14, O2